Conformers, computed (isolated molecules, atoms numbered as in the SMILES, hydrogens last, ±0.1 kcal/mol):

NNc1cc(OC(F)(F)F)c2cc(NO)c(CCO)c(NN)c2c1:

| conformer | shape | relative energy (kcal/mol) |
| --- | --- | --- |
| 1 | H25-N1-N2-C3 -86°; N1-N2-C3-C4 32°; C4-C5-O6-C7 78°; C5-O6-C7-F8 172°; C12-C13-N14-O15 12°; hydrogen bond N14-H···O19 2.07 Å | 0.00 |
| 2 | H25-N1-N2-C3 33°; N1-N2-C3-C4 31°; C4-C5-O6-C7 79°; C5-O6-C7-F8 173°; C12-C13-N14-O15 14°; hydrogen bond N14-H···O19 2.01 Å | 1.85 |
| 3 | H25-N1-N2-C3 33°; N1-N2-C3-C4 32°; C4-C5-O6-C7 2°; C5-O6-C7-F8 -61°; C12-C13-N14-O15 -18°; hydrogen bond N22-H···O19 2.16 Å | 2.05 |
| 4 | H25-N1-N2-C3 90°; N1-N2-C3-C4 35°; C4-C5-O6-C7 80°; C5-O6-C7-F8 173°; C12-C13-N14-O15 14° | 2.52 |
| 5 | H25-N1-N2-C3 92°; N1-N2-C3-C4 -165°; C4-C5-O6-C7 8°; C5-O6-C7-F8 -64°; C12-C13-N14-O15 18° | 3.75 |

O=S(=O)(N[C@@H]1CCCCc2cc[nH]c2N1)[C@H]1CC[C@@H]2CCC[C@@H]21:

| conformer | shape | relative energy (kcal/mol) |
| --- | --- | --- |
| 1 | O1-S2-N4-C5 -9°; S2-N4-C5-C6 -160°; O1-S2-C16-C17 57° | 0.00 |
| 2 | O1-S2-N4-C5 -142°; S2-N4-C5-C6 -160°; O1-S2-C16-C17 -172° | 0.55 |
| 3 | O1-S2-N4-C5 -162°; S2-N4-C5-C6 -177°; O1-S2-C16-C17 66°; hydrogen bond N13-H···O3 2.16 Å | 2.16 |
| 4 | O1-S2-N4-C5 145°; S2-N4-C5-C6 -83°; O1-S2-C16-C17 174° | 2.70 |
| 5 | O1-S2-N4-C5 157°; S2-N4-C5-C6 -80°; O1-S2-C16-C17 -64° | 2.94 |

O=S(=O)(N[C@@H]1CCCCc2cc[nH]c2N1)[C@H]1CC[C@@H]2CCC[C@H]21:

| conformer | shape | relative energy (kcal/mol) |
| --- | --- | --- |
| 1 | O1-S2-N4-C5 -106°; S2-N4-C5-C6 -167°; O1-S2-C16-C17 59°; hydrogen bond N13-H···O1 2.13 Å | 0.00 |
| 2 | O1-S2-N4-C5 -49°; S2-N4-C5-C6 -172°; O1-S2-C16-C17 173° | 1.20 |
| 3 | O1-S2-N4-C5 -121°; S2-N4-C5-C6 -167°; O1-S2-C16-C17 58° | 4.10 |
| 4 | O1-S2-N4-C5 143°; S2-N4-C5-C6 176°; O1-S2-C16-C17 -71°; hydrogen bond N15-H···O3 2.18 Å | 5.10 |
| 5 | O1-S2-N4-C5 133°; S2-N4-C5-C6 -79°; O1-S2-C16-C17 171° | 6.30 |

C[C@@H](c1ccccc1)c1ccnc(OC2CCCC2)n1:

| conformer | shape | relative energy (kcal/mol) |
| --- | --- | --- |
| 1 | C1-C2-C3-C4 -116°; C1-C2-C9-C10 143°; N12-C13-O14-C15 4°; C13-O14-C15-C16 80° | 0.00 |
| 2 | C1-C2-C3-C4 66°; C1-C2-C9-C10 143°; N12-C13-O14-C15 -4°; C13-O14-C15-C16 169° | 0.05 |
| 3 | C1-C2-C3-C4 67°; C1-C2-C9-C10 150°; N12-C13-O14-C15 5°; C13-O14-C15-C16 80° | 0.06 |
| 4 | C1-C2-C3-C4 63°; C1-C2-C9-C10 143°; N12-C13-O14-C15 -4°; C13-O14-C15-C16 -79° | 0.09 |
| 5 | C1-C2-C3-C4 63°; C1-C2-C9-C10 139°; N12-C13-O14-C15 1°; C13-O14-C15-C16 79° | 0.19 |